Computed conformers (gas phase, atoms numbered as in the SMILES, hydrogens last, ±0.4 kJ/mol)

**C[Si](C)(C)COCF**

conformer: shape | relative energy (kJ/mol)
1: C1-Si2-C5-O6 60°; Si2-C5-O6-C7 179°; C5-O6-C7-F8 70° | 0.0
2: C1-Si2-C5-O6 60°; Si2-C5-O6-C7 -104°; C5-O6-C7-F8 -73° | 8.0
3: C1-Si2-C5-O6 -155°; Si2-C5-O6-C7 -72°; C5-O6-C7-F8 -69° | 11.2
4: C1-Si2-C5-O6 -60°; Si2-C5-O6-C7 -180°; C5-O6-C7-F8 -180° | 15.0

**CC#C[C@@H](CCCl)OC(C)=O**

1: C3-C4-C5-C6 180°; C4-C5-C6-Cl7 63°; C3-C4-O8-C9 80°; C4-O8-C9-C10 -179° | 0.0
2: C3-C4-C5-C6 59°; C4-C5-C6-Cl7 -179°; C3-C4-O8-C9 81°; C4-O8-C9-C10 -178° | 1.6
3: C3-C4-C5-C6 59°; C4-C5-C6-Cl7 -179°; C3-C4-O8-C9 152°; C4-O8-C9-C10 -180° | 2.2
4: C3-C4-C5-C6 -64°; C4-C5-C6-Cl7 179°; C3-C4-O8-C9 153°; C4-O8-C9-C10 -180° | 3.2
5: C3-C4-C5-C6 -176°; C4-C5-C6-Cl7 178°; C3-C4-O8-C9 81°; C4-O8-C9-C10 -176° | 3.2

**COC(=O)[C@@H](Br)CC[N+](=O)[O-]**

1: C1-O2-C3-O4 2°; O2-C3-C5-Br6 80°; C3-C5-C7-C8 60°; C5-C7-C8-N9 58°; C7-C8-N9-O10 89° | 0.0
2: C1-O2-C3-O4 3°; O2-C3-C5-Br6 81°; C3-C5-C7-C8 176°; C5-C7-C8-N9 -65°; C7-C8-N9-O10 99° | 2.9
3: C1-O2-C3-O4 4°; O2-C3-C5-Br6 -53°; C3-C5-C7-C8 -61°; C5-C7-C8-N9 81°; C7-C8-N9-O10 20° | 3.6
4: C1-O2-C3-O4 -5°; O2-C3-C5-Br6 139°; C3-C5-C7-C8 -52°; C5-C7-C8-N9 84°; C7-C8-N9-O10 8° | 5.4
5: C1-O2-C3-O4 -1°; O2-C3-C5-Br6 86°; C3-C5-C7-C8 81°; C5-C7-C8-N9 -62°; C7-C8-N9-O10 -98° | 5.8